Calculated deprotonation enthalpies (gas phase, 298.15 K, from a machine-learned potential, ±0.5 kcal/mol)

NC(=O)C(O)(O)C[N+](=O)[O-]:

| ion formed | atom | deprotonation enthalpy (kcal/mol) |
| --- | --- | --- |
| NC(=O)C(O)(O)[CH-][N+](=O)[O-] | C | 338.1 |
| [NH-]C(=O)C(O)(O)C[N+](=O)[O-] | N | 339.9 |
| NC(=O)C([O-])(O)C[N+](=O)[O-] | O | 340.3 |

O=C(O)CC(=O)c1cccc(-c2ccccc2)c1:

| ion formed | atom | deprotonation enthalpy (kcal/mol) |
| --- | --- | --- |
| O=C(O)[CH-]C(=O)c1cccc(-c2ccccc2)c1 | C | 325.8 |
| O=C([O-])CC(=O)c1cccc(-c2ccccc2)c1 | O | 333.3 |

COCCC(C)O:

| ion formed | atom | deprotonation enthalpy (kcal/mol) |
| --- | --- | --- |
| COCCC(C)[O-] | O | 374.3 |

C=NCC=O:

| ion formed | atom | deprotonation enthalpy (kcal/mol) |
| --- | --- | --- |
| C=N[CH-]C=O | C | 347.8 |

CC(=O)NN1CCC(C=O)CC1:

| ion formed | atom | deprotonation enthalpy (kcal/mol) |
| --- | --- | --- |
| CC(=O)[N-]N1CCC(C=O)CC1 | N | 350.5 |
| CC(=O)NN1CC[C-](C=O)CC1 | C | 353.2 |
| [CH2-]C(=O)NN1CCC(C=O)CC1 | C | 369.1 |

CC(=O)NCC(C)(C)N(Cc1cnc(N)nn1)C1CCCCC1:

| ion formed | atom | deprotonation enthalpy (kcal/mol) |
| --- | --- | --- |
| CC(=O)NCC(C)(C)N(Cc1cnc([NH-])nn1)C1CCCCC1 | N | 347.8 |
| CC(=O)[N-]CC(C)(C)N(Cc1cnc(N)nn1)C1CCCCC1 | N | 353.2 |
| [CH2-]C(=O)NCC(C)(C)N(Cc1cnc(N)nn1)C1CCCCC1 | C | 373.0 |

FC1CNCCO1:

| ion formed | atom | deprotonation enthalpy (kcal/mol) |
| --- | --- | --- |
| FC1C[N-]CCO1 | N | 380.5 |

CCNC(=O)NC1CO1:

| ion formed | atom | deprotonation enthalpy (kcal/mol) |
| --- | --- | --- |
| CCNC(=O)[N-]C1CO1 | N | 352.2 |
| CC[N-]C(=O)NC1CO1 | N | 357.2 |

C[Si](C)(C)C(O)COC(F)(F)F:

| ion formed | atom | deprotonation enthalpy (kcal/mol) |
| --- | --- | --- |
| C[Si](C)(C)C([O-])COC(F)(F)F | O | 361.6 |